Deprotonation enthalpies (calculated, gas phase, 298.15 K, ±2 kJ/mol)

CS(=O)(=O)c1cccnc1P(=O)(O)O:

ion formed: atom | deprotonation enthalpy (kJ/mol)
- CS(=O)(=O)c1cccnc1P(=O)([O-])O: O | 1369
- [CH2-]S(=O)(=O)c1cccnc1P(=O)(O)O: C | 1463

CS(=O)(=O)c1cccnc1S(C)(=O)=O:

- [CH2-]S(=O)(=O)c1cccnc1S(C)(=O)=O: C | 1478
- [CH2-]S(=O)(=O)c1ncccc1S(C)(=O)=O: C | 1487

CS(=O)(=O)c1ncccc1CO:

- [CH2-]S(=O)(=O)c1ncccc1CO: C | 1498
- CS(=O)(=O)c1ncccc1C[O-]: O | 1504